Heats of reaction, calculated (isolated molecules, 298.15 K, machine-learned potential, ±0.03 eV)

reaction: type, heat of reaction (eV), ΔG (eV)
ONc1nncs1 + chlorine (ClCl) -> ONc1nnc(Cl)s1 + hydrogen chloride (Cl): chlorination of the aromatic ring, -1.103, -1.085
ONc1nncs1 + nitric acid (O[N+](=O)[O-]) -> O=[N+]([O-])c1nnc(NO)s1 + water (O): nitration of the aromatic ring with nitric acid, -0.917, -0.863
Oc1cc(F)co1 + chlorine (ClCl) -> Oc1cc(F)c(Cl)o1 + hydrogen chloride (Cl): chlorination of the aromatic ring, -1.058, -1.049
Oc1cc(F)co1 + chlorine (ClCl) -> Oc1occ(F)c1Cl + hydrogen chloride (Cl): chlorination of the aromatic ring, -1.036, -1.013
Oc1cc(F)co1 + nitric acid (O[N+](=O)[O-]) -> O=[N+]([O-])c1oc(O)cc1F + water (O): nitration of the aromatic ring with nitric acid, -1.033, -0.970
Oc1cc(F)co1 + nitric acid (O[N+](=O)[O-]) -> O=[N+]([O-])c1c(F)coc1O + water (O): nitration of the aromatic ring with nitric acid, -1.271, -1.177